Geometry, computed (isolated molecules, Å, at the energy minimum)

39
C11H20BNO2S3Si
O -2.1503 -0.7850 -2.0049
C 0.3412 0.5167 1.5060
N 0.2447 -0.6105 0.5832
H 0.6386 1.7631 -0.7929
H -0.6093 2.4270 1.8374
H 3.7880 -2.2632 0.9071
S -0.2038 3.9680 -0.4044
C 2.6290 0.0048 -1.0284
O -0.3934 0.4965 -2.8718
C -3.0659 1.9991 1.0764
H 2.3765 -2.7046 1.8796
C 1.2395 -2.7199 -1.1637
C -3.9780 2.6841 1.4669
S -0.7713 -2.7332 2.1241
Si 1.7281 -1.3044 -0.0573
H -2.2650 2.2073 -1.3207
H 3.5736 -0.4052 -1.3924
H 0.8292 -3.5585 -0.5998
H -2.7638 -0.8451 -1.2629
H -1.0477 -2.0623 -0.0952
C -1.9717 1.1714 0.5965
C -0.8879 -1.4552 0.7925
C -0.5645 1.6548 1.0691
S -2.4236 -0.5146 1.1334
C -1.5682 1.4879 -0.8824
H 0.0890 0.2077 2.5266
H 2.1218 -3.0836 -1.6936
B -1.3658 0.3259 -1.9292
H -0.4044 -0.2110 -3.5209
H 2.8723 0.8791 -0.4221
H 0.0461 4.0810 -1.7144
H -0.8749 -1.8841 3.1537
H 1.3709 0.8792 1.5296
C -0.2737 2.1627 -0.3622
H 3.0787 -1.0919 2.0117
H 2.0454 0.3352 -1.8877
H -4.7765 3.2946 1.8087
C 2.8432 -1.8985 1.3147
H 0.5039 -2.4153 -1.9100
SMILES: C#C[C@]12S[C@H](S)N([Si](C)(C)C)C[C@H]1[C@H](S)[C@H]2B(O)O

31
C16H14O
H -0.7590 2.8009 -2.7484
C 2.0570 -0.1388 4.0445
C 0.9207 -0.5406 0.4085
H 2.9541 0.0050 4.5934
H 1.3488 -3.2233 -1.6187
C -1.7859 0.6348 -0.3698
C 3.1862 -0.6441 -0.4192
H -0.4029 -1.5731 2.5582
C 1.5935 -2.3273 -1.0660
H 4.1830 -0.2289 -0.4649
C -1.4211 2.1413 -2.2051
H -4.5749 0.9261 -2.2634
O -1.4384 -0.0498 0.7599
H -3.0829 2.4575 -3.5249
C -0.9398 1.4885 -1.0707
H 2.4462 0.8861 0.8932
C 2.2082 -0.0150 0.3429
C -0.1938 -0.5084 2.6694
C -2.7224 1.9488 -2.6430
C -0.1253 0.1180 1.2741
C 0.6176 -1.7005 -0.3003
H -3.7312 -0.2352 -0.2415
H 3.6373 -2.2885 -1.7235
H -0.3871 -2.0990 -0.2622
C -3.5581 1.0875 -1.9346
H 0.0977 1.1843 1.3767
H 0.0837 1.6384 -0.7646
H -1.0322 -0.0596 3.2023
C 2.8800 -1.8017 -1.1256
C -3.0959 0.4330 -0.8050
C 1.0370 -0.3164 3.4283
SMILES: C#CC[C@H](Oc1ccccc1)c1ccccc1

21
C9H7N3OS
C -1.7685 2.1517 -1.6449
N 1.0614 -0.8622 3.7770
H -2.3920 3.0219 -1.4968
N 0.2329 -0.2664 0.3371
C 0.9914 -0.9705 2.4705
C 0.1758 0.0098 1.6677
H -1.3662 1.9187 0.4594
H 0.4607 -0.9467 -2.1448
C -1.5505 1.6661 -2.9276
H -2.0009 2.1539 -3.7798
S 2.0153 -2.0781 4.3201
H 2.8912 -3.5533 2.5353
C -1.1967 1.5399 -0.5338
C -0.7447 0.5456 -3.1035
C 2.2840 -2.6888 2.7536
H -0.5630 0.1543 -4.0942
C -0.1672 -0.0756 -2.0075
O -0.4363 0.9134 2.1936
N 1.6645 -1.9854 1.8423
H 0.7980 -1.0660 0.0955
C -0.3893 0.4176 -0.7193
SMILES: O=C(Nc1ccccc1)c1ncsn1

30
C12H12N2O4
H 0.3722 -3.7934 1.4201
H -1.8418 3.2031 1.6915
H -0.1441 -2.6289 -2.6525
C 0.4156 0.7874 0.5194
H 0.5786 -1.4048 2.0803
H 2.0146 1.3085 -0.8177
O -1.9682 1.4705 -1.1408
C -0.9723 2.7940 1.1937
C 1.2621 3.1068 0.1163
H 1.0228 0.8171 1.4300
O -2.8436 0.1063 0.2985
H 1.5286 3.8257 -0.6593
O -0.1689 -4.9744 -2.2206
N -0.0091 -4.7253 -1.0352
H -1.2808 0.7812 1.8645
C 0.0364 3.5870 0.8319
H 0.0454 -0.2419 -2.0094
H -0.0235 4.6423 1.0673
C 0.4183 -1.6668 1.0423
H 2.1024 3.0938 0.8176
N -2.0192 0.9388 -0.0422
C -0.9580 1.3149 0.9735
C 0.3064 -3.0031 0.6896
H 0.4214 1.8162 -1.3729
C 0.0151 -2.3404 -1.6258
C 0.3315 -0.6557 0.0830
C 1.0606 1.7267 -0.4960
C 0.1281 -1.0074 -1.2520
O 0.0625 -5.5640 -0.1490
C 0.1070 -3.3142 -0.6462
SMILES: O=[N+]([O-])c1ccc([C@H]2CCC=C[C@H]2[N+](=O)[O-])cc1

30
C12H12N2O4
C 1.9558 -2.1195 -0.3331
C -0.3867 0.8463 0.1332
O 3.2313 -4.4337 0.2473
H -0.5120 -0.7500 2.3098
H 1.3368 2.0987 0.4417
H 1.4189 -0.4181 -1.4991
O -3.0294 -0.9749 -1.3784
C 1.2617 -0.9415 -0.5655
C -0.2909 3.3162 -0.3005
C 1.7498 -2.7811 0.8677
H 2.6430 -2.5273 -1.0570
H -0.9183 1.1150 1.0470
C -2.1072 1.9552 -1.3367
H -0.4927 3.6600 0.7181
C 0.5108 2.0210 -0.2647
C 0.3749 -0.4303 0.3857
O -2.8454 -0.2818 0.6674
N -2.5207 -0.2869 -0.5086
H -1.0180 0.1724 -1.8355
C -1.5913 3.1439 -1.0268
H 0.2900 4.1067 -0.7775
C 0.1882 -1.1286 1.5783
N 2.4831 -4.0270 1.1241
C 0.8757 -2.3081 1.8315
H -2.1289 4.0370 -1.3187
H -3.0336 1.8734 -1.8902
C -1.4343 0.6669 -0.9580
O 2.3017 -4.5796 2.1985
H 0.7407 -2.8587 2.7487
H 0.9468 1.8342 -1.2491
SMILES: O=[N+]([O-])c1ccc([C@H]2CCC=C[C@@H]2[N+](=O)[O-])cc1